Deprotonation enthalpies (computed, gas phase, 298.15 K, ±0.5 kcal/mol):

**CC(=O)C=CC=Nc1ccc(C)cc1**

| ion formed | atom | deprotonation enthalpy (kcal/mol) |
| --- | --- | --- |
| [CH2-]C(=O)C=CC=Nc1ccc(C)cc1 | C | 354.3 |

**Cc1nc(S(C)(=O)=O)c[nH]1**

| ion formed | atom | deprotonation enthalpy (kcal/mol) |
| --- | --- | --- |
| Cc1nc(S(C)(=O)=O)c[n-]1 | N | 331.5 |
| [CH2-]S(=O)(=O)c1c[nH]c(C)n1 | C | 370.5 |

**CC(Br)=NO**

| ion formed | atom | deprotonation enthalpy (kcal/mol) |
| --- | --- | --- |
| CC(Br)=N[O-] | O | 356.8 |